# Effects of one substituent (computed, gas phase, 298.15 K, ±2 kJ/mol)

## Bond dissociation enthalpy

substituent: molecule; product; bond dissociation enthalpy (kJ/mol)
dimethylamino: CN(C)c1ccc(C(F)(F)F)cc1; CN(C)c1[c]cc(C(F)(F)F)cc1 + [H]; 468
acetyl: CC(=O)c1ccc(C(F)(F)F)cc1; CC(=O)c1[c]cc(C(F)(F)F)cc1 + [H]; 470
isopropyl: CC(C)c1ccc(C(F)(F)F)cc1; CC(C)c1[c]cc(C(F)(F)F)cc1 + [H]; 471
cyclopropyl: FC(F)(F)c1ccc(C2CC2)cc1; FC(F)(F)c1c[c]c(C2CC2)cc1 + [H]; 471
methylthio: CSc1ccc(C(F)(F)F)cc1; CSc1[c]cc(C(F)(F)F)cc1 + [H]; 472
aminomethyl: NCc1ccc(C(F)(F)F)cc1; NCc1[c]cc(C(F)(F)F)cc1 + [H]; 473
methyl: Cc1ccc(C(F)(F)F)cc1; Cc1[c]cc(C(F)(F)F)cc1 + [H]; 473
phenyl: FC(F)(F)c1ccc(-c2ccccc2)cc1; FC(F)(F)c1c[c]c(-c2ccccc2)cc1 + [H]; 473
fluoromethyl: FCc1ccc(C(F)(F)F)cc1; FCc1[c]cc(C(F)(F)F)cc1 + [H]; 474
hydroxy: Oc1ccc(C(F)(F)F)cc1; Oc1[c]cc(C(F)(F)F)cc1 + [H]; 477
mercapto: FC(F)(F)c1ccc(S)cc1; FC(F)(F)c1c[c]c(S)cc1 + [H]; 477
methoxycarbonyl: COC(=O)c1ccc(C(F)(F)F)cc1; COC(=O)c1[c]cc(C(F)(F)F)cc1 + [H]; 478
propynyl: CC#Cc1ccc(C(F)(F)F)cc1; CC#Cc1[c]cc(C(F)(F)F)cc1 + [H]; 479
2-furyl: FC(F)(F)c1ccc(-c2ccco2)cc1; FC(F)(F)c1c[c]c(-c2ccco2)cc1 + [H]; 479
oxiranyl: FC(F)(F)c1ccc(C2CO2)cc1; FC(F)(F)c1c[c]c(C2CO2)cc1 + [H]; 479
ethynyl: C#Cc1ccc(C(F)(F)F)cc1; C#Cc1[c]cc(C(F)(F)F)cc1 + [H]; 480
methylsulfonyl: CS(=O)(=O)c1ccc(C(F)(F)F)cc1; CS(=O)(=O)c1[c]cc(C(F)(F)F)cc1 + [H]; 481
chloro: FC(F)(F)c1ccc(Cl)cc1; FC(F)(F)c1c[c]c(Cl)cc1 + [H]; 482
carboxy: O=C(O)c1ccc(C(F)(F)F)cc1; O=C(O)c1[c]cc(C(F)(F)F)cc1 + [H]; 484
nitro: O=[N+]([O-])c1ccc(C(F)(F)F)cc1; O=[N+]([O-])c1[c]cc(C(F)(F)F)cc1 + [H]; 486

dimethylamino: CN(C)c1nc2ccc(Cl)cc2[nH]1; CN(C)c1nc2[c]cc(Cl)cc2[nH]1 + [H]; 479
hydroxymethyl: OCc1nc2ccc(Cl)cc2[nH]1; OCc1nc2[c]cc(Cl)cc2[nH]1 + [H]; 479
benzyl: Clc1ccc2nc(Cc3ccccc3)[nH]c2c1; Clc1c[c]c2nc(Cc3ccccc3)[nH]c2c1 + [H]; 480
ethyl: CCc1nc2ccc(Cl)cc2[nH]1; CCc1nc2[c]cc(Cl)cc2[nH]1 + [H]; 480
amino: Nc1nc2ccc(Cl)cc2[nH]1; Nc1nc2[c]cc(Cl)cc2[nH]1 + [H]; 480
acetamido: CC(=O)Nc1nc2ccc(Cl)cc2[nH]1; CC(=O)Nc1nc2[c]cc(Cl)cc2[nH]1 + [H]; 480
methylthio: CSc1nc2ccc(Cl)cc2[nH]1; CSc1nc2[c]cc(Cl)cc2[nH]1 + [H]; 480
H: Clc1ccc2nc[nH]c2c1; Clc1c[c]c2nc[nH]c2c1 + [H]; 480
acetoxy: CC(=O)Oc1nc2ccc(Cl)cc2[nH]1; CC(=O)Oc1nc2[c]cc(Cl)cc2[nH]1 + [H]; 481
carbamoyl: NC(=O)c1nc2ccc(Cl)cc2[nH]1; NC(=O)c1nc2[c]cc(Cl)cc2[nH]1 + [H]; 481
acetyl: CC(=O)c1nc2ccc(Cl)cc2[nH]1; CC(=O)c1nc2[c]cc(Cl)cc2[nH]1 + [H]; 481
ethynyl: C#Cc1nc2ccc(Cl)cc2[nH]1; C#Cc1nc2[c]cc(Cl)cc2[nH]1 + [H]; 481
fluoro: Fc1nc2ccc(Cl)cc2[nH]1; Fc1nc2[c]cc(Cl)cc2[nH]1 + [H]; 482
chloro: Clc1ccc2nc(Cl)[nH]c2c1; Clc1c[c]c2nc(Cl)[nH]c2c1 + [H]; 482
bromo: Clc1ccc2nc(Br)[nH]c2c1; Clc1c[c]c2nc(Br)[nH]c2c1 + [H]; 482
formyl: O=Cc1nc2ccc(Cl)cc2[nH]1; O=Cc1nc2[c]cc(Cl)cc2[nH]1 + [H]; 482
carboxy: O=C(O)c1nc2ccc(Cl)cc2[nH]1; O=C(O)c1nc2[c]cc(Cl)cc2[nH]1 + [H]; 482
trifluoromethyl: FC(F)(F)c1nc2ccc(Cl)cc2[nH]1; FC(F)(F)c1nc2[c]cc(Cl)cc2[nH]1 + [H]; 482
cyano: N#Cc1nc2ccc(Cl)cc2[nH]1; N#Cc1nc2[c]cc(Cl)cc2[nH]1 + [H]; 483
nitro: O=[N+]([O-])c1nc2ccc(Cl)cc2[nH]1; O=[N+]([O-])c1nc2[c]cc(Cl)cc2[nH]1 + [H]; 483

## Deprotonation enthalpy

substituent: molecule; product; deprotonation enthalpy (kJ/mol)
carboxy: O=C(O)CNC(=O)CO[N+](=O)[O-]; O=C(O)C[N-]C(=O)CO[N+](=O)[O-]; 1381
bromo: O=C(CO[N+](=O)[O-])NCBr; O=C(CO[N+](=O)[O-])[N-]CBr; 1403
phenyl: O=C(CO[N+](=O)[O-])NCc1ccccc1; O=C(CO[N+](=O)[O-])[N-]Cc1ccccc1; 1437
methoxycarbonyl: COC(=O)CNC(=O)CO[N+](=O)[O-]; COC(=O)C[N-]C(=O)CO[N+](=O)[O-]; 1438
amino: NCNC(=O)CO[N+](=O)[O-]; NC[N-]C(=O)CO[N+](=O)[O-]; 1441
aminomethyl: NCCNC(=O)CO[N+](=O)[O-]; NCC[N-]C(=O)CO[N+](=O)[O-]; 1445
ethyl: CCCNC(=O)CO[N+](=O)[O-]; CCC[N-]C(=O)CO[N+](=O)[O-]; 1453
H: CNC(=O)CO[N+](=O)[O-]; C[N-]C(=O)CO[N+](=O)[O-]; 1457